Calculated conformers (gas phase, atoms numbered as in the SMILES, hydrogens last, machine-learned potential, ±0.4 kJ/mol):

Cc1cnc(N(C)Cc2ncn[nH]2)c(NO)n1:

| conformer | shape | energy above the lowest (kJ/mol) |
| --- | --- | --- |
| 1 | N4-C5-N6-C7 120°; C5-N6-C8-C9 83°; N6-C8-C9-N10 111°; C5-C14-N15-O16 -166°; C14-N15-O16-H30 -7°; hydrogen bond N13-H···N4 2.17 Å; hydrogen bond O16-H···N17 1.92 Å | 0.00 |
| 2 | N4-C5-N6-C7 24°; C5-N6-C8-C9 74°; N6-C8-C9-N10 158°; C5-C14-N15-O16 166°; C14-N15-O16-H30 8°; hydrogen bond N13-H···N4 2.20 Å; hydrogen bond O16-H···N17 1.94 Å | 8.94 |
| 3 | N4-C5-N6-C7 115°; C5-N6-C8-C9 -70°; N6-C8-C9-N10 -98°; C5-C14-N15-O16 -166°; C14-N15-O16-H30 -6°; hydrogen bond O16-H···N17 1.93 Å | 9.58 |
| 4 | N4-C5-N6-C7 116°; C5-N6-C8-C9 84°; N6-C8-C9-N10 110°; C5-C14-N15-O16 -57°; C14-N15-O16-H30 66°; hydrogen bond N13-H···N4 2.18 Å | 11.71 |
| 5 | N4-C5-N6-C7 115°; C5-N6-C8-C9 84°; N6-C8-C9-N10 112°; C5-C14-N15-O16 168°; C14-N15-O16-H30 14°; hydrogen bond N13-H···N4 2.15 Å; hydrogen bond O16-H···N17 1.93 Å | 12.67 |

Cc1cnc(N)cc1CCO:

| conformer | shape | energy above the lowest (kJ/mol) |
| --- | --- | --- |
| 1 | N4-C5-N6-H16 -152°; C7-C8-C9-C10 79°; C8-C9-C10-O11 60°; C9-C10-O11-H23 -64° | 0.00 |
| 2 | N4-C5-N6-H16 -152°; C7-C8-C9-C10 90°; C8-C9-C10-O11 178°; C9-C10-O11-H23 179° | 3.33 |
| 3 | N4-C5-N6-H16 18°; C7-C8-C9-C10 89°; C8-C9-C10-O11 -179°; C9-C10-O11-H23 -66° | 4.15 |
| 4 | N4-C5-N6-H16 -18°; C7-C8-C9-C10 -90°; C8-C9-C10-O11 -176°; C9-C10-O11-H23 -64° | 4.18 |
| 5 | N4-C5-N6-H16 -19°; C7-C8-C9-C10 -90°; C8-C9-C10-O11 69°; C9-C10-O11-H23 -171° | 4.94 |

Cc1cnc(/N=C/[C@@H]2CC[C@H]3NCCC[C@@H]23)cc1C(F)F:

| conformer | shape | energy above the lowest (kJ/mol) |
| --- | --- | --- |
| 1 | N4-C5-N6-C7 28°; N6-C7-C8-C9 117°; C17-C18-C19-F20 121°; C10 on C11 axial; C8 on C16 equatorial | 0.00 |
| 2 | N4-C5-N6-C7 -29°; N6-C7-C8-C9 119°; C17-C18-C19-F20 124°; C10 on C11 axial; C8 on C16 equatorial | 0.31 |
| 3 | N4-C5-N6-C7 29°; N6-C7-C8-C9 -118°; C17-C18-C19-F20 -118°; C10 on C11 axial; C8 on C16 equatorial | 0.95 |
| 4 | N4-C5-N6-C7 -31°; N6-C7-C8-C9 -121°; C17-C18-C19-F20 114°; C10 on C11 axial; C8 on C16 equatorial | 2.74 |
| 5 | N4-C5-N6-C7 32°; N6-C7-C8-C9 117°; C17-C18-C19-F20 -112° | 7.27 |